Heats of reaction (calculated, gas phase, 298.15 K, ±3 kJ/mol):

{"reaction": "C1=CC(C2CCC2)CO1 + hydrogen, [H][H] -> CCCCC1C=COC1", "type": "opening of the four-membered ring with hydrogen", "delta_h_kj_per_mol": -139.9, "delta_g_kj_per_mol": -111.0}
{"reaction": "CC(C)c1ccnc(C#N)c1 + nitric acid, O[N+](=O)[O-] -> CC(C)c1cc(C#N)nc([N+](=O)[O-])c1 + water, O", "type": "nitration of the aromatic ring with nitric acid", "delta_h_kj_per_mol": -111.5, "delta_g_kj_per_mol": -105.6}
{"reaction": "COC(=O)CNC(=O)C(N)S(C)(=O)=O + methane, C -> CC(N)S(C)(=O)=O + COC(=O)CNC=O", "type": "exchange of groups with methane", "delta_h_kj_per_mol": 40.3, "delta_g_kj_per_mol": 23.9}
{"reaction": "O=C(OCS)OCc1ccc(F)cc1 + chlorine, ClCl -> O=C(OCS)OCc1ccc(F)cc1Cl + hydrogen chloride, Cl", "type": "chlorination of the aromatic ring", "delta_h_kj_per_mol": -115.6, "delta_g_kj_per_mol": -113.1}
{"reaction": "C#CCN(C)C(C)(C)OC(=O)c1sc(OC)nc1F + chlorine, ClCl -> C#CCN(C)C(C)(CCl)OC(=O)c1sc(OC)nc1F + hydrogen chloride, Cl", "type": "chlorination of a saturated carbon", "delta_h_kj_per_mol": -108.0, "delta_g_kj_per_mol": -102.9}
{"reaction": "CCC1CCC(=O)C(S(C)(=O)=O)C1 + chlorine, ClCl -> CCC1CCC(=O)C(S(C)(=O)=O)C1Cl + hydrogen chloride, Cl", "type": "chlorination of a saturated carbon", "delta_h_kj_per_mol": -122.6, "delta_g_kj_per_mol": -117.9}
{"reaction": "CN(C)C1CCCC1C(N)=O + chlorine, ClCl -> CN(C)C1CCC(Cl)C1C(N)=O + hydrogen chloride, Cl", "type": "chlorination of a saturated carbon", "delta_h_kj_per_mol": -132.1, "delta_g_kj_per_mol": -128.7}
{"reaction": "CN(CCN)C(=O)C[N+](=O)[O-] + methane, C -> CC(=O)N(C)CCN + nitromethane, C[N+](=O)[O-]", "type": "exchange of groups with methane", "delta_h_kj_per_mol": -0.3, "delta_g_kj_per_mol": -10.1}